# Torsional energies of N#CC(=O)[C@@H]1CO1, calculated (gas phase, the rest relaxed at each angle, atoms numbered as in the SMILES, hydrogens last, ±0.004 eV)

C2-C3-C5-C6 angle (degrees): relative energy (eV)
- 0: 0.075
- 60: 0.033
- 120: 0.194
- 180: 0.131
- 240: 0.087
- 300: 0.242